Heats of reaction, computed (gas phase, 298.15 K, ±2 kJ/mol):

reaction	reaction enthalpy (kJ/mol)	ΔG (kJ/mol)
C=CCC=NO + C = C=CCC + C=NO	27.6	21.0
C=CCC=NO + Br = ON=CCCCBr	-71.9	-25.0
N#CCCN=[N+]=[N-] + O = [N-]=[N+]=NCCC(N)=O	-79.7	-32.0
N#CCCN=[N+]=[N-] + ClCl = N#CC(Cl)CN=[N+]=[N-] + Cl	-97.6	-93.8
C=Cc1nc(C)cs1 + Br = Cc1csc(CCBr)n1	-61.8	-16.2
C=Cc1nc(C)cs1 + C = C=C + Cc1csc(C)n1	28.7	22.7
CSCC(Cl)[N+](=O)[O-] = CSC=C[N+](=O)[O-] + Cl	38.1	-5.4
CSCC(Cl)[N+](=O)[O-] + C = CC(Cl)[N+](=O)[O-] + CSC	10.8	2.4
CC(F)Cl + C = CC + FCCl	37.2	33.1
CC(F)Cl + ClCl = CC(F)(Cl)Cl + Cl	-114.4	-111.2
O=C(O)c1ccc(F)s1 + CN = CNC(=O)c1ccc(F)s1 + O	-25.4	-24.0
O=C(O)c1ccc(F)s1 + O[N+](=O)[O-] = O=C(O)c1cc([N+](=O)[O-])c(F)s1 + O	-95.3	-90.2